Calculated conformers (gas phase, atoms numbered as in the SMILES, hydrogens last, from a machine-learned potential, ±0.1 kcal/mol)

**N#Cc1cccc(C(=O)NCCl)c1**

{"conformer": "1", "shape": "C6-C7-C8-O9 24°; C7-C8-N10-C11 -170°; C8-N10-C11-Cl12 93°", "delta_e_kcal_per_mol": 0.00}
{"conformer": "2", "shape": "C6-C7-C8-O9 154°; C7-C8-N10-C11 171°; C8-N10-C11-Cl12 -93°", "delta_e_kcal_per_mol": 0.25}
{"conformer": "3", "shape": "C6-C7-C8-O9 43°; C7-C8-N10-C11 36°; C8-N10-C11-Cl12 69°", "delta_e_kcal_per_mol": 3.04}
{"conformer": "4", "shape": "C6-C7-C8-O9 134°; C7-C8-N10-C11 -9°; C8-N10-C11-Cl12 104°", "delta_e_kcal_per_mol": 3.06}

**CC(=O)[C@@H](CN)CC(N)=O**

{"conformer": "1", "shape": "C1-C2-C4-C5 53°; C2-C4-C5-N6 -178°; C4-C5-N6-H17 -78°; C2-C4-C7-C8 -80°; C4-C7-C8-N9 88°; hydrogen bond N6-H···O10 2.23 Å; hydrogen bond N9-H···O3 2.11 Å", "delta_e_kcal_per_mol": 0.00}
{"conformer": "2", "shape": "C1-C2-C4-C5 46°; C2-C4-C5-N6 52°; C4-C5-N6-H17 81°; C2-C4-C7-C8 -74°; C4-C7-C8-N9 93°; hydrogen bond N6-H···O10 2.18 Å; hydrogen bond N9-H···O3 2.10 Å", "delta_e_kcal_per_mol": 0.02}
{"conformer": "3", "shape": "C1-C2-C4-C5 52°; C2-C4-C5-N6 56°; C4-C5-N6-H17 65°; C2-C4-C7-C8 82°; C4-C7-C8-N9 -93°; hydrogen bond N9-H···O3 2.12 Å", "delta_e_kcal_per_mol": 1.66}
{"conformer": "4", "shape": "C1-C2-C4-C5 102°; C2-C4-C5-N6 -175°; C4-C5-N6-H17 -172°; C2-C4-C7-C8 66°; C4-C7-C8-N9 177°", "delta_e_kcal_per_mol": 1.86}
{"conformer": "5", "shape": "C1-C2-C4-C5 96°; C2-C4-C5-N6 65°; C4-C5-N6-H17 69°; C2-C4-C7-C8 63°; C4-C7-C8-N9 -173°", "delta_e_kcal_per_mol": 2.08}

**CC(=O)N[C@@H]1CC[C@@H]2[C@@H](O1)[C@H](NCc1nnn[nH]1)CC[C@@H]2F**

{"conformer": "1", "shape": "C1-C2-N4-C5 -175°; C2-N4-C5-C6 -168°; C9-C11-N12-C13 134°; C11-N12-C13-C14 -81°; N12-C13-C14-N15 146°; N4 on C5 equatorial; C21 on C8 equatorial; C11 on C9 equatorial; C7 on C8 equatorial; O10 on C9 equatorial; N12 on C11 equatorial; F22 on C21 axial; hydrogen bond N18-H···O3 2.02 Å", "delta_e_kcal_per_mol": 0.00}
{"conformer": "2", "shape": "C1-C2-N4-C5 -170°; C2-N4-C5-C6 -168°; C9-C11-N12-C13 -64°; C11-N12-C13-C14 160°; N12-C13-C14-N15 99°; N4 on C5 equatorial; C21 on C8 equatorial; C11 on C9 equatorial; C7 on C8 equatorial; O10 on C9 equatorial; N12 on C11 equatorial; F22 on C21 axial; hydrogen bond N18-H···O3 1.82 Å", "delta_e_kcal_per_mol": 1.52}
{"conformer": "3", "shape": "C1-C2-N4-C5 -169°; C2-N4-C5-C6 -160°; C9-C11-N12-C13 167°; C11-N12-C13-C14 92°; N12-C13-C14-N15 -151°; N4 on C5 equatorial; C21 on C8 equatorial; C11 on C9 equatorial; C7 on C8 equatorial; O10 on C9 equatorial; N12 on C11 equatorial; F22 on C21 axial", "delta_e_kcal_per_mol": 4.16}
{"conformer": "4", "shape": "C1-C2-N4-C5 -172°; C2-N4-C5-C6 -163°; C9-C11-N12-C13 84°; C11-N12-C13-C14 78°; N12-C13-C14-N15 -150°; N4 on C5 equatorial; C21 on C8 equatorial; C11 on C9 equatorial; C7 on C8 equatorial; O10 on C9 equatorial; N12 on C11 equatorial; F22 on C21 axial", "delta_e_kcal_per_mol": 5.29}
{"conformer": "5", "shape": "C1-C2-N4-C5 -45°; C2-N4-C5-C6 83°; C9-C11-N12-C13 73°; C11-N12-C13-C14 49°; N12-C13-C14-N15 38°; N4 on C5 equatorial; C21 on C8 equatorial; C11 on C9 equatorial; C7 on C8 equatorial; O10 on C9 equatorial; N12 on C11 equatorial; F22 on C21 axial; hydrogen bond N18-H···O3 2.03 Å", "delta_e_kcal_per_mol": 6.63}